**Geometry of COCC(=O)N[C@@H]1C[C@H]1CN[C@@H]1OC[C@H]2OCC[C@H]12, C13H22N2O4 (computed, gas phase, Å, at the energy minimum)**

Rotational constants (GHz): 0.724, 0.175, 0.158

41
COCC(=O)N[C@@H]1C[C@H]1CN[C@@H]1OC[C@H]2OCC[C@H]12
H 0.0947 -0.8668 2.2078
H -0.6584 2.5680 1.1743
C -1.3947 1.9618 -1.2437
C 0.6692 -5.2788 1.3472
H -0.1833 0.2810 -0.5508
H 1.3628 -5.8656 1.9418
H -3.6381 3.1641 -2.7824
H 1.2605 3.8706 -1.7015
O 0.8978 1.9879 -0.9599
H 2.2206 -3.0056 0.7124
H -1.3459 1.4766 -2.2226
C -2.8439 2.2632 -0.9267
H -0.2228 -5.8739 1.1390
O 1.3351 -4.9395 0.1443
H -0.5105 -4.4647 -0.6865
H 2.3935 -1.6159 2.8704
C 0.9300 -0.2733 1.8622
H 0.5961 2.7273 -2.8984
C -0.3075 1.3471 -0.3952
C 0.7104 1.2133 1.8009
H 0.3772 -4.3864 1.9075
O -0.2726 -1.8972 -0.8285
H -0.8610 3.9144 -0.5054
H 0.5490 1.5833 2.8144
C 0.5521 3.0603 -1.8582
H 0.9141 -4.2461 -1.7092
O -1.7947 3.9449 -2.3374
H 2.2265 -0.2968 0.0701
N -0.4554 1.5906 1.0079
H 3.0595 0.0231 2.4215
C 0.5550 -2.6554 -0.3531
C 2.3084 -0.7342 2.2526
C -3.0859 3.4598 -1.8925
C 1.8229 -0.9329 0.8484
C 0.5325 -4.1403 -0.6944
H -3.6214 4.2725 -1.4008
H -3.5249 1.4396 -1.1251
H -2.9634 2.5679 0.1122
N 1.5587 -2.2863 0.4714
C -0.8690 3.3598 -1.4558
H 1.6268 1.6825 1.4218